Bond strengths, computed (isolated molecules, 298.15 K, ±0.5 kcal/mol)

CP(C)c1ccc(F)o1

bond: radicals formed, bond dissociation enthalpy (kcal/mol)
- C-P: methyl radical ([CH3]) + C[P]c1ccc(F)o1, 69.9
- C-P: C[P]C + Fc1cc[c]o1, 96.8
- C-H: [CH2]P(C)c1ccc(F)o1 + hydrogen atom ([H]), 98.6
- C-H: CP(C)c1[c]cc(F)o1 + hydrogen atom ([H]), 119.8
- C-H: CP(C)c1c[c]c(F)o1 + hydrogen atom ([H]), 121.8
- C-F: CP(C)c1cc[c]o1 + fluorine atom ([F]), 130.1

2-methylsulfonylfuran (CS(=O)(=O)c1ccco1)

- C-S: methyl radical ([CH3]) + O=[S](=O)c1ccco1, 73.3
- C-S: C[S](=O)=O + [c]1ccco1, 86.3
- C-H: [CH2]S(=O)(=O)c1ccco1 + hydrogen atom ([H]), 104.2
- C-H: CS(=O)(=O)c1cc[c]o1 + hydrogen atom ([H]), 120.2
- C-H: CS(=O)(=O)c1c[c]co1 + hydrogen atom ([H]), 120.4
- C-H: CS(=O)(=O)c1[c]cco1 + hydrogen atom ([H]), 121.8

2-methylsulfinylfuran (CS(=O)c1ccco1)

- C-S: methyl radical ([CH3]) + O=[S]c1ccco1, 51.1
- C-S: C[S]=O + [c]1ccco1, 69.8
- C-H: [CH2]S(=O)c1ccco1 + hydrogen atom ([H]), 102.8
- C-H: CS(=O)c1c[c]co1 + hydrogen atom ([H]), 120.0
- C-H: CS(=O)c1cc[c]o1 + hydrogen atom ([H]), 120.0
- C-H: CS(=O)c1[c]cco1 + hydrogen atom ([H]), 121.1

CSc1ccc(Br)o1

- C-S: methyl radical ([CH3]) + [S]c1ccc(Br)o1, 58.2
- C-Br: CSc1cc[c]o1 + bromine atom ([Br]), 84.0
- C-S: C[S] + Brc1cc[c]o1, 93.0
- C-H: [CH2]Sc1ccc(Br)o1 + hydrogen atom ([H]), 95.0
- C-H: CSc1[c]cc(Br)o1 + hydrogen atom ([H]), 118.7
- C-H: CSc1c[c]c(Br)o1 + hydrogen atom ([H]), 119.4

CSc1ccc(C#N)o1

- C-S: methyl radical ([CH3]) + N#Cc1ccc([S])o1, 61.6
- C-S: C[S] + N#Cc1cc[c]o1, 93.7
- C-H: [CH2]Sc1ccc(C#N)o1 + hydrogen atom ([H]), 95.6
- C-H: CSc1c[c]c(C#N)o1 + hydrogen atom ([H]), 120.2
- C-H: CSc1[c]cc(C#N)o1 + hydrogen atom ([H]), 120.8
- C-C: CSc1cc[c]o1 + [C]#N, 137.3

CSc1ccc(C)o1

- C-S: methyl radical ([CH3]) + Cc1ccc([S])o1, 57.3
- C-H: [CH2]c1ccc(SC)o1 + hydrogen atom ([H]), 84.9
- C-S: C[S] + Cc1cc[c]o1, 92.5
- C-H: [CH2]Sc1ccc(C)o1 + hydrogen atom ([H]), 94.6
- C-C: CSc1cc[c]o1 + methyl radical ([CH3]), 111.1
- C-H: CSc1c[c]c(C)o1 + hydrogen atom ([H]), 118.2
- C-H: CSc1[c]cc(C)o1 + hydrogen atom ([H]), 118.7

CSc1ccc(F)o1

- C-S: methyl radical ([CH3]) + Fc1ccc([S])o1, 59.1
- C-S: C[S] + Fc1cc[c]o1, 95.1
- C-H: [CH2]Sc1ccc(F)o1 + hydrogen atom ([H]), 96.0
- C-H: CSc1[c]cc(F)o1 + hydrogen atom ([H]), 120.2
- C-H: CSc1c[c]c(F)o1 + hydrogen atom ([H]), 121.7
- C-F: CSc1cc[c]o1 + fluorine atom ([F]), 130.1

CSc1ccc(N)o1

- C-S: methyl radical ([CH3]) + Nc1ccc([S])o1, 54.8
- N-H: CSc1ccc([NH])o1 + hydrogen atom ([H]), 77.7
- C-S: C[S] + Nc1cc[c]o1, 95.3
- C-H: [CH2]Sc1ccc(N)o1 + hydrogen atom ([H]), 95.6
- C-N: CSc1cc[c]o1 + amino radical ([NH2]), 111.1
- C-H: CSc1[c]cc(N)o1 + hydrogen atom ([H]), 119.7
- C-H: CSc1c[c]c(N)o1 + hydrogen atom ([H]), 120.3